Molecules relaxed and distorted, calculated positions (Å). Atoms in the order of the SMILES, hydrogens last

CC(C)[C@@H](F)Cl

102.9 kJ/mol higher:
14
positions
C 1.245 0.322 -0.718
C -0.057 0.188 -0.055
C -1.136 -0.513 -0.756
C -0.032 0.125 1.421
F -1.249 0.324 2.013
Cl 0.489 -1.537 1.789
H 1.967 0.963 -0.211
H 1.625 -0.699 -0.700
H 1.181 0.642 -1.756
H -0.489 1.426 -0.122
H -0.793 -1.547 -0.743
H -2.108 -0.467 -0.270
H -1.256 -0.208 -1.794
H 0.687 0.777 1.911

Relaxed:
14
positions
C 1.245 0.322 -0.718
C -0.128 0.394 -0.066
C -1.136 -0.513 -0.756
C -0.032 0.125 1.421
F -1.249 0.324 2.013
Cl 0.489 -1.537 1.789
H 1.967 0.963 -0.211
H 1.625 -0.699 -0.700
H 1.181 0.642 -1.756
H -0.489 1.426 -0.122
H -0.793 -1.547 -0.743
H -2.108 -0.467 -0.270
H -1.256 -0.208 -1.794
H 0.687 0.777 1.911

COc1ccc(-c2ccc(NC(C)=O)cc2)cc1

50.8 kJ/mol higher:
33
positions
C -0.307 -2.556 -5.884
O -1.309 -1.865 -5.164
C -0.979 -1.427 -3.920
C -1.976 -0.731 -3.235
C -1.739 -0.252 -1.960
C -0.503 -0.447 -1.329
C -0.254 0.062 0.035
C -1.256 0.036 1.009
C -1.016 0.507 2.289
C 0.236 1.019 2.638
N 0.398 1.470 3.960
C 1.508 2.015 4.549
C 1.332 2.324 6.018
O 2.557 2.216 3.970
C 1.249 1.056 1.679
C 0.989 0.581 0.398
C 0.480 -1.141 -2.029
C 0.256 -1.631 -3.315
H -0.754 -2.824 -6.836
H 0.002 -3.462 -5.360
H 0.563 -1.921 -6.056
H -2.926 -0.571 -3.727
H -2.515 0.305 -1.452
H -2.226 -0.379 0.771
H -1.805 0.469 3.031
H -0.410 1.369 4.548
H 0.091 2.563 6.345
H 1.687 1.474 6.599
H 1.947 3.184 6.264
H 2.212 1.458 1.935
H 1.776 0.638 -0.342
H 1.436 -1.328 -1.558
H 1.043 -2.172 -3.817

Relaxed:
33
positions
C -0.307 -2.556 -5.884
O -1.309 -1.865 -5.164
C -0.979 -1.427 -3.920
C -1.976 -0.731 -3.235
C -1.739 -0.252 -1.960
C -0.503 -0.447 -1.329
C -0.254 0.062 0.035
C -1.256 0.036 1.009
C -1.016 0.507 2.289
C 0.236 1.019 2.638
N 0.398 1.470 3.960
C 1.508 2.015 4.549
C 1.332 2.324 6.018
O 2.557 2.216 3.970
C 1.249 1.056 1.679
C 0.989 0.581 0.398
C 0.480 -1.141 -2.029
C 0.256 -1.631 -3.315
H -0.754 -2.824 -6.836
H 0.002 -3.462 -5.360
H 0.563 -1.921 -6.056
H -2.926 -0.571 -3.727
H -2.515 0.305 -1.452
H -2.226 -0.379 0.771
H -1.805 0.469 3.031
H -0.410 1.369 4.548
H 0.298 2.523 6.291
H 1.687 1.474 6.599
H 1.947 3.184 6.264
H 2.212 1.458 1.935
H 1.776 0.638 -0.342
H 1.436 -1.328 -1.558
H 1.043 -2.172 -3.817

C=CCCC(=O)OCc1ccco1

362.0 kJ/mol higher:
25
positions
C 1.055 0.550 -1.708
C -0.134 1.030 -2.070
C -1.370 0.195 -2.194
C -2.406 0.557 -1.120
C -1.832 0.402 0.261
O -1.693 1.286 1.067
O -1.470 -0.878 0.488
C -0.790 -1.106 1.740
C 0.647 -0.768 1.647
C 1.365 0.332 1.986
C 2.459 -0.128 1.567
C 2.709 -1.177 1.054
O 1.458 -1.704 1.074
H 1.193 -0.503 -1.502
H 1.915 1.194 -1.599
H -0.247 2.095 -2.247
H -1.111 -0.859 -2.106
H -1.829 0.345 -3.173
H -3.275 -0.094 -1.213
H -2.728 1.591 -1.221
H -1.261 -0.514 2.519
H -0.922 -2.166 1.936
H 0.966 1.226 2.433
H 3.572 0.705 1.714
H 3.475 -1.802 0.633

Relaxed:
25
positions
C 1.055 0.550 -1.708
C -0.134 1.030 -2.070
C -1.370 0.195 -2.194
C -2.406 0.557 -1.120
C -1.832 0.402 0.261
O -1.693 1.286 1.067
O -1.470 -0.878 0.488
C -0.790 -1.106 1.740
C 0.647 -0.768 1.647
C 1.365 0.332 1.986
C 2.716 0.064 1.601
C 2.709 -1.177 1.054
O 1.458 -1.704 1.074
H 1.193 -0.503 -1.502
H 1.915 1.194 -1.599
H -0.247 2.095 -2.247
H -1.111 -0.859 -2.106
H -1.829 0.345 -3.173
H -3.275 -0.094 -1.213
H -2.728 1.591 -1.221
H -1.261 -0.514 2.519
H -0.922 -2.166 1.936
H 0.966 1.226 2.433
H 3.572 0.705 1.714
H 3.475 -1.802 0.633